Geometry, computed (gas phase, Å, at the energy minimum)

**C=C[C@]1(OC)CC[C@@H]1Cl, C7H11ClO**

20
C=C[C@]1(OC)CC[C@@H]1Cl C7H11ClO
C 0.83 0.47 2.03
C 0.65 -0.49 1.13
C -0.03 -0.36 -0.20
O 0.77 -0.90 -1.23
C 1.96 -0.17 -1.44
C -0.71 1.01 -0.49
C -2.03 0.41 0.06
C -1.44 -0.97 -0.23
Cl -1.84 -2.31 0.86
H 1.32 0.27 2.97
H 0.49 1.49 1.87
H 1.00 -1.49 1.34
H 1.75 0.87 -1.71
H 2.48 -0.65 -2.27
H 2.61 -0.18 -0.56
H -0.76 1.17 -1.56
H -0.31 1.89 -0.00
H -2.96 0.67 -0.43
H -2.12 0.57 1.13
H -1.66 -1.30 -1.25

Rotational constants (GHz): 1.843, 1.033, 0.997

**Nc1ccc(/C=C/C(=O)OCCC(=O)O)cc1, C12H13NO4**

30
Nc1ccc(/C=C/C(=O)OCCC(=O)O)cc1 C12H13NO4
N 4.72 -2.30 3.59
C 3.69 -1.65 2.92
C 3.75 -0.28 2.67
C 2.75 0.35 1.95
C 1.65 -0.36 1.46
C 0.63 0.35 0.71
C -0.48 -0.16 0.16
C -1.41 0.72 -0.56
O -1.28 1.91 -0.71
O -2.46 0.02 -1.05
C -3.44 0.80 -1.75
C -2.96 1.10 -3.16
C -4.02 1.80 -3.95
O -5.13 2.07 -3.55
O -3.60 2.11 -5.19
C 1.60 -1.74 1.71
C 2.60 -2.37 2.42
H 5.27 -1.72 4.19
H 4.46 -3.17 4.03
H 4.59 0.30 3.04
H 2.81 1.41 1.77
H 0.78 1.42 0.58
H -0.75 -1.21 0.21
H -3.64 1.72 -1.21
H -4.33 0.18 -1.77
H -2.07 1.73 -3.14
H -2.69 0.18 -3.68
H -4.34 2.55 -5.63
H 0.77 -2.33 1.34
H 2.54 -3.44 2.60

Rotational constants (GHz): 2.118, 0.119, 0.117

**CC(=O)CN(C)/C=C/c1ccc(N)cc1, C12H16N2O**

31
CC(=O)CN(C)/C=C/c1ccc(N)cc1 C12H16N2O
C -1.94 2.85 1.01
C -1.79 1.80 2.07
O -1.22 2.00 3.12
C -2.46 0.45 1.83
N -2.52 0.07 0.43
C -3.64 -0.79 0.09
C -1.31 -0.30 -0.15
C -0.09 -0.19 0.41
C 1.17 -0.49 -0.29
C 1.29 -0.57 -1.68
C 2.49 -0.88 -2.29
C 3.63 -1.12 -1.52
N 4.84 -1.50 -2.14
C 3.54 -1.03 -0.14
C 2.33 -0.72 0.46
H -2.99 2.98 0.75
H -1.42 2.52 0.10
H -1.52 3.78 1.36
H -1.96 -0.29 2.46
H -3.48 0.55 2.19
H -3.60 -1.75 0.61
H -4.57 -0.29 0.36
H -3.64 -0.97 -0.98
H -1.42 -0.67 -1.16
H 0.01 0.13 1.44
H 0.43 -0.35 -2.31
H 2.55 -0.94 -3.37
H 4.93 -1.17 -3.08
H 5.66 -1.27 -1.60
H 4.41 -1.21 0.47
H 2.27 -0.65 1.54

Rotational constants (GHz): 1.225, 0.260, 0.235

**O=[N+]([O-])c1ccc(/C=C\C=C/C(F)(F)F)cc1, C11H8F3NO2**

25
O=[N+]([O-])c1ccc(/C=C\C=C/C(F)(F)F)cc1 C11H8F3NO2
O 3.17 -1.57 3.72
N 2.24 -0.83 3.99
O 2.07 -0.28 5.07
C 1.26 -0.57 2.93
C 0.19 0.27 3.21
C -0.74 0.50 2.20
C -0.60 -0.08 0.94
C -1.61 0.21 -0.09
C -1.40 0.42 -1.40
C -0.09 0.52 -2.03
C 0.13 0.60 -3.35
C -0.95 0.55 -4.38
F -1.73 -0.52 -4.26
F -0.42 0.52 -5.61
F -1.76 1.62 -4.33
C 0.48 -0.93 0.71
C 1.42 -1.18 1.70
H 0.10 0.72 4.18
H -1.59 1.15 2.40
H -2.63 0.26 0.26
H -2.26 0.59 -2.03
H 0.77 0.57 -1.38
H 1.13 0.72 -3.74
H 0.57 -1.44 -0.24
H 2.25 -1.85 1.54

Rotational constants (GHz): 1.504, 0.148, 0.140

**O=[N+]([O-])C(=S)Cc1ccc([N+](=O)[O-])cc1, C8H6N2O4S**

21
O=[N+]([O-])C(=S)Cc1ccc([N+](=O)[O-])cc1 C8H6N2O4S
O 0.44 2.05 2.64
N 1.41 1.50 2.16
O 2.31 2.03 1.52
C 1.55 0.01 2.35
S 1.43 -0.60 3.82
C 1.79 -0.69 1.05
C 0.63 -0.48 0.11
C 0.67 0.52 -0.87
C -0.41 0.72 -1.72
C -1.53 -0.09 -1.56
N -2.68 0.12 -2.46
O -3.65 -0.60 -2.29
O -2.58 0.98 -3.31
C -1.60 -1.08 -0.60
C -0.51 -1.27 0.24
H 2.71 -0.28 0.61
H 1.94 -1.74 1.26
H 1.55 1.14 -0.97
H -0.40 1.48 -2.48
H -2.49 -1.68 -0.52
H -0.55 -2.03 1.00

Rotational constants (GHz): 1.222, 0.266, 0.247

**C#C/C(=N/O)N(CC(=O)c1ncno1)c1nonc1CCC1CC1, C14H14N6O4**

38
C#C/C(=N/O)N(CC(=O)c1ncno1)c1nonc1CCC1CC1 C14H14N6O4
C -4.00 0.74 0.55
C -2.97 0.42 0.01
C -1.72 0.11 -0.61
N -1.63 -1.03 -1.20
O -0.34 -1.25 -1.69
N -0.70 1.07 -0.55
C 0.00 1.45 -1.75
C 1.46 1.05 -1.69
O 2.01 0.64 -0.70
C 2.20 1.23 -2.97
N 1.71 1.68 -4.09
C 2.82 1.63 -4.90
N 3.90 1.18 -4.33
O 3.49 0.91 -3.03
C -0.57 1.87 0.58
N -0.30 3.14 0.49
O -0.17 3.57 1.78
N -0.38 2.55 2.66
C -0.62 1.48 1.95
C -0.79 0.13 2.55
C 0.36 -0.80 2.15
C 0.14 -2.21 2.64
C -0.75 -3.12 1.84
C 0.74 -3.35 1.89
H -4.92 1.01 1.02
H -0.42 -2.13 -2.07
H -0.47 1.00 -2.62
H -0.05 2.54 -1.88
H 2.81 1.93 -5.94
H -0.83 0.24 3.63
H -1.73 -0.31 2.22
H 1.30 -0.40 2.54
H 0.47 -0.82 1.06
H 0.08 -2.32 3.72
H -1.39 -3.81 2.37
H -1.16 -2.72 0.92
H 1.10 -4.20 2.45
H 1.32 -3.11 1.01

Rotational constants (GHz): 0.333, 0.170, 0.150